Distorted molecules: calculated positions (pm) and forces (nN, ±0.014); atoms in the order of the SMILES, hydrogens last

**CO[C@](O)(CC(F)(F)F)[C@H]1CO1**

Energy above the relaxed shape: 168 zJ

atom,x (pm),y (pm),z (pm),Fx (nN),Fy (nN),Fz (nN)
C1,-230.0,-49.4,-84.5,0.060,-0.129,0.047
O2,-110.3,-98.3,-25.7,-1.036,-1.513,0.514
C3,-28.1,-1.7,34.2,-1.742,-1.664,-0.237
O4,-96.8,76.1,127.6,0.205,0.161,-0.303
C5,15.2,87.2,-75.6,9.038,7.090,6.933
C6,100.5,43.4,-185.3,-0.571,-1.766,-1.975
F7,197.2,-43.2,-151.5,-0.174,0.417,0.265
F8,159.1,142.2,-254.3,-0.336,-0.029,0.723
F9,18.8,-19.8,-269.7,0.155,-0.946,-1.873
C10,78.5,-84.0,104.7,0.255,0.200,-0.150
C11,157.8,-25.6,212.1,-0.004,0.047,-0.012
O12,47.2,-112.7,241.1,-0.093,0.041,-0.092
H13,-209.5,11.5,-172.6,-0.027,-0.002,-0.010
H14,-285.9,-137.2,-115.1,-0.011,0.004,0.013
H15,-288.2,8.1,-12.8,-0.027,0.023,0.014
H16,-103.6,21.4,207.0,0.074,0.002,-0.037
H17,-50.4,164.2,-101.0,-2.324,0.977,-1.244
H18,100.8,162.5,-12.0,-3.455,-2.881,-2.548
H19,116.8,-168.0,48.7,-0.024,-0.002,-0.008
H20,254.9,-67.1,234.9,0.033,-0.024,0.002
H21,141.3,77.9,239.3,0.004,-0.006,-0.025

**FCCC(Br)Br**

Energy above the relaxed shape: 312 zJ

atom,x (pm),y (pm),z (pm),Fx (nN),Fy (nN),Fz (nN)
F1,-109.1,-188.3,-34.8,0.343,3.422,2.094
C2,-125.5,-50.1,26.3,3.625,-4.774,-0.761
C3,-31.5,38.6,-41.6,5.183,2.792,8.143
C4,124.4,12.6,4.2,-4.880,-5.390,-0.513
Br5,171.3,32.8,199.4,-1.464,-1.063,-1.681
Br6,220.1,131.4,-81.8,4.584,5.594,-3.999
H7,-222.8,-37.5,8.3,-5.914,1.754,-1.512
H8,-114.8,-55.5,133.3,0.976,-0.631,0.429
H9,-26.1,146.2,-12.0,-2.170,-0.880,1.392
H10,-45.0,59.7,-139.0,0.039,-1.161,-6.099
H11,155.6,-83.2,-43.5,-0.320,0.337,2.505

**C[S@](=O)N[C@@H](C(=O)O)[Si](C)(C)C**

Energy above the relaxed shape: 74 zJ

atom,x (pm),y (pm),z (pm),Fx (nN),Fy (nN),Fz (nN)
C1,-176.7,201.6,-203.0,1.195,-3.377,0.397
S2,-47.8,280.4,-108.8,3.119,1.655,-2.972
O3,72.5,284.1,-203.2,-2.877,-0.288,2.337
N4,-29.1,163.7,7.7,0.896,-1.588,0.737
C5,53.2,46.9,-30.6,-0.509,-1.105,-1.406
C6,198.9,71.0,-9.7,-0.540,2.230,2.127
O7,239.5,151.3,72.6,-0.131,-0.735,-0.760
O8,279.5,-5.8,-80.7,-3.385,-1.820,-1.727
Si9,-10.5,-104.6,69.2,0.620,-0.523,0.028
C10,-11.0,-58.3,248.9,4.538,-1.777,0.775
C11,-183.4,-136.2,13.2,-0.393,-1.067,-3.393
C12,101.6,-254.2,36.4,-1.597,1.523,-1.103
H13,-199.8,262.6,-287.0,-0.265,0.915,-0.840
H14,-141.3,99.9,-239.8,-0.593,2.036,0.738
H15,-260.0,188.4,-135.5,-0.549,0.023,-0.031
H16,17.3,204.0,89.1,-0.276,0.396,-0.311
H17,40.4,22.0,-138.0,-0.171,0.347,0.872
H18,365.3,20.2,-59.7,3.979,1.039,0.943
H19,95.5,-26.8,280.6,-2.433,-0.772,-0.705
H20,-38.5,-143.7,313.1,0.081,0.484,-0.438
H21,-73.4,22.2,270.5,-1.883,2.158,0.527
H22,-184.9,-167.4,-97.2,0.181,0.809,2.126
H23,-247.6,-49.7,21.1,-0.137,0.578,0.131
H24,-233.9,-218.0,62.8,0.087,-0.365,0.648
H25,199.8,-235.9,73.6,1.220,0.068,0.382
H26,59.6,-339.8,85.3,-0.271,-0.894,0.476
H27,106.9,-274.6,-71.4,0.087,0.049,0.438

**C[C@H](CCC(=O)O)OS(=O)(=O)O**

Energy above the relaxed shape: 298 zJ

atom,x (pm),y (pm),z (pm),Fx (nN),Fy (nN),Fz (nN)
C1,119.2,-224.5,-1.7,-3.404,3.032,0.753
C2,42.8,-92.9,32.4,7.048,-0.306,-1.280
C3,-99.4,-100.9,41.6,-2.262,0.432,5.465
C4,-167.8,31.1,80.1,2.283,1.096,-2.492
C5,-161.8,135.7,-34.6,-2.099,-2.570,2.631
O6,-111.8,244.9,-29.2,1.455,1.053,-0.082
O7,-237.4,94.2,-133.8,0.571,2.958,-4.308
O8,80.6,4.7,-74.5,-1.924,-0.633,1.294
S9,188.5,112.8,-39.0,7.144,-1.077,-17.131
O10,202.0,179.8,-181.0,-1.736,-2.697,9.490
O11,309.9,49.4,2.6,-2.005,0.747,1.796
O12,132.9,199.1,64.9,-3.234,3.464,4.071
H13,220.9,-210.5,-14.0,3.190,1.015,0.401
H14,98.2,-295.2,73.4,-0.297,-1.682,1.290
H15,85.6,-255.4,-95.6,-1.345,-1.377,-2.293
H16,88.8,-50.8,118.2,0.266,0.297,1.982
H17,-125.9,-176.1,120.2,0.539,0.870,-0.734
H18,-131.1,-142.0,-44.8,-2.692,-1.585,-4.763
H19,-270.1,12.9,102.2,-1.389,0.024,0.294
H20,-117.8,78.5,163.0,0.107,-0.164,0.795
H21,-225.9,164.6,-208.3,-0.672,-2.726,2.661
H22,43.8,237.4,36.3,0.457,-0.173,0.160

**SC1COOC1**

Energy above the relaxed shape: 45 zJ

atom,x (pm),y (pm),z (pm),Fx (nN),Fy (nN),Fz (nN)
S1,-87.1,193.7,11.0,1.110,-0.779,-1.447
C2,20.6,45.9,-25.6,-0.765,1.620,3.306
C3,71.9,-9.9,114.1,2.889,1.210,-4.551
O4,62.2,-145.8,98.7,-0.595,-2.770,0.077
O5,-69.0,-163.5,31.5,0.935,0.830,1.167
C6,-53.0,-72.0,-75.9,-1.018,-3.182,-2.311
H7,-87.8,233.2,-118.7,-0.240,0.065,0.798
H8,101.2,72.8,-89.9,0.762,0.592,-0.556
H9,11.7,26.5,190.2,-1.580,1.175,2.684
H10,180.9,11.8,125.0,-1.532,-0.075,0.407
H11,-154.9,-55.5,-112.1,0.412,0.410,0.033
H12,4.9,-126.7,-153.7,-0.377,0.902,0.393

**C=C(C)C[C@H](C=O)C(=O)OC**

Energy above the relaxed shape: 789 zJ

atom,x (pm),y (pm),z (pm),Fx (nN),Fy (nN),Fz (nN)
C1,134.6,-61.1,182.4,2.169,-13.319,-2.886
C2,143.5,-65.1,51.3,-1.511,13.949,6.880
C3,158.2,-166.3,-31.2,5.617,-12.887,-9.182
C4,124.7,82.5,-1.2,4.051,-14.035,-17.405
C5,-2.4,90.6,-83.0,4.317,-0.431,-6.776
C6,2.9,227.9,-164.4,3.153,1.257,4.497
O7,104.6,298.1,-174.7,-2.990,-3.105,-0.540
C8,-124.2,65.5,-2.9,7.946,0.011,-8.963
O9,-172.8,152.4,51.6,-6.121,8.202,7.930
O10,-169.1,-48.7,-31.2,-4.884,-4.869,1.714
C11,-281.8,-73.8,55.6,-1.841,-4.940,1.608
H12,148.1,-153.2,242.3,-0.182,0.133,-0.943
H13,123.8,10.3,242.1,-1.623,10.519,6.476
H14,170.8,-273.7,22.0,-0.654,3.923,-1.855
H15,268.6,-158.5,-106.5,-5.322,-0.055,3.274
H16,70.7,-170.1,-99.4,1.183,-0.627,-0.042
H17,124.2,139.0,69.7,0.488,10.818,12.482
H18,216.8,95.6,-83.0,-3.546,0.473,3.830
H19,4.3,12.1,-174.1,-0.244,2.243,3.341
H20,-91.9,272.7,-180.9,-1.949,0.480,-1.491
H21,-382.4,-28.7,37.5,2.103,0.439,-0.837
H22,-294.1,-184.3,43.1,-0.242,1.471,0.287
H23,-256.2,-58.7,162.6,0.081,0.350,-1.403